# Computed conformers (isolated molecules, atoms numbered as in the SMILES, hydrogens last, ±0.1 kcal/mol)

## CCOC(/C=C(\F)c1ccno1)=N\O

| conformer | shape | energy above the lowest (kcal/mol) |
| --- | --- | --- |
| 1 | C1-C2-O3-C4 -148°; C2-O3-C4-C5 138°; O3-C4-C5-C6 -7°; C5-C6-C8-C9 -179°; C4-N13-O14-H23 -179° | 0.00 |
| 2 | C1-C2-O3-C4 48°; C2-O3-C4-C5 -138°; O3-C4-C5-C6 9°; C5-C6-C8-C9 180°; C4-N13-O14-H23 179° | 0.09 |
| 3 | C1-C2-O3-C4 48°; C2-O3-C4-C5 -137°; O3-C4-C5-C6 13°; C5-C6-C8-C9 -179°; C4-N13-O14-H23 179° | 0.10 |
| 4 | C1-C2-O3-C4 138°; C2-O3-C4-C5 120°; O3-C4-C5-C6 -12°; C5-C6-C8-C9 180°; C4-N13-O14-H23 -179° | 0.50 |

## CC[C@@H]1CCCCCC[C@@H]1C#N

| conformer | shape | energy above the lowest (kcal/mol) |
| --- | --- | --- |
| 1 | C1-C2-C3-C4 -178° | 0.00 |
| 2 | C1-C2-C3-C4 -178° | 1.72 |
| 3 | C1-C2-C3-C4 -72° | 1.97 |
| 4 | C1-C2-C3-C4 64° | 2.79 |
| 5 | C1-C2-C3-C4 71° | 2.89 |

## CN(C)[C@@H]1CO[C@@H](N[C@@H]2CCCc3ccncc3OC2)[C@H]1CO

| conformer | shape | energy above the lowest (kcal/mol) |
| --- | --- | --- |
| 1 | C1-N2-C4-C5 -177°; O6-C7-N8-C9 -65°; C7-N8-C9-C10 -79°; C7-C21-C22-O23 53°; C21-C22-O23-H50 -6°; hydrogen bond O23-H···O6 2.04 Å | 0.00 |
| 2 | C1-N2-C4-C5 50°; O6-C7-N8-C9 -49°; C7-N8-C9-C10 -59°; C7-C21-C22-O23 70°; C21-C22-O23-H50 179°; hydrogen bond N8-H···O23 2.10 Å | 3.00 |
| 3 | C1-N2-C4-C5 53°; O6-C7-N8-C9 -66°; C7-N8-C9-C10 -73°; C7-C21-C22-O23 -177°; C21-C22-O23-H50 -36°; hydrogen bond O23-H···N2 2.07 Å | 3.30 |
| 4 | C1-N2-C4-C5 52°; O6-C7-N8-C9 42°; C7-N8-C9-C10 -92°; C7-C21-C22-O23 78°; C21-C22-O23-H50 -177° | 3.83 |
| 5 | C1-N2-C4-C5 -76°; O6-C7-N8-C9 47°; C7-N8-C9-C10 -97°; C7-C21-C22-O23 -56°; C21-C22-O23-H50 59°; hydrogen bond O23-H···N8 2.14 Å | 5.04 |

## CN(C)[C@@H]1CO[C@@H](N[C@H]2CCCc3ccncc3OC2)[C@@H]1CO

| conformer | shape | energy above the lowest (kcal/mol) |
| --- | --- | --- |
| 1 | C1-N2-C4-C5 -178°; O6-C7-N8-C9 -159°; C7-N8-C9-C10 77°; C7-C21-C22-O23 67°; C21-C22-O23-H50 73° | 0.00 |
| 2 | C1-N2-C4-C5 -52°; O6-C7-N8-C9 -71°; C7-N8-C9-C10 62°; C7-C21-C22-O23 -176°; C21-C22-O23-H50 58°; hydrogen bond O23-H···N2 2.01 Å | 0.63 |
| 3 | C1-N2-C4-C5 -76°; O6-C7-N8-C9 48°; C7-N8-C9-C10 144°; C7-C21-C22-O23 67°; C21-C22-O23-H50 -38°; hydrogen bond O23-H···N8 2.16 Å | 2.17 |
| 4 | C1-N2-C4-C5 -156°; O6-C7-N8-C9 48°; C7-N8-C9-C10 145°; C7-C21-C22-O23 65°; C21-C22-O23-H50 -41°; hydrogen bond O23-H···N8 2.04 Å | 2.74 |
| 5 | C1-N2-C4-C5 -144°; O6-C7-N8-C9 49°; C7-N8-C9-C10 145°; C7-C21-C22-O23 -56°; C21-C22-O23-H50 -38°; hydrogen bond O23-H···N2 1.92 Å | 4.51 |

## CN(C)[C@@H]1CO[C@@H](N[C@H]2CCCc3ccncc3OC2)[C@H]1CO

| conformer | shape | energy above the lowest (kcal/mol) |
| --- | --- | --- |
| 1 | C1-N2-C4-C5 -180°; O6-C7-N8-C9 -83°; C7-N8-C9-C10 -67°; C7-C21-C22-O23 -72°; C21-C22-O23-H50 54°; hydrogen bond O23-H···N8 2.07 Å | 0.00 |
| 2 | C1-N2-C4-C5 -180°; O6-C7-N8-C9 -76°; C7-N8-C9-C10 -67°; C7-C21-C22-O23 58°; C21-C22-O23-H50 175°; hydrogen bond N8-H···O23 2.24 Å | 2.35 |
| 3 | C1-N2-C4-C5 46°; O6-C7-N8-C9 -66°; C7-N8-C9-C10 151°; C7-C21-C22-O23 64°; C21-C22-O23-H50 -68°; hydrogen bond O23-H···N8 2.11 Å | 4.50 |
| 4 | C1-N2-C4-C5 169°; O6-C7-N8-C9 -64°; C7-N8-C9-C10 86°; C7-C21-C22-O23 -62°; C21-C22-O23-H50 -69° | 4.69 |
| 5 | C1-N2-C4-C5 -170°; O6-C7-N8-C9 -67°; C7-N8-C9-C10 153°; C7-C21-C22-O23 67°; C21-C22-O23-H50 -70°; hydrogen bond O23-H···N8 2.10 Å | 4.69 |

## CCNC(=O)OCN

| conformer | shape | energy above the lowest (kcal/mol) |
| --- | --- | --- |
| 1 | C1-C2-N3-C4 79°; C2-N3-C4-O5 9°; N3-C4-O6-C7 -178°; C4-O6-C7-N8 179°; O6-C7-N8-H17 -60° | 0.00 |
| 2 | C1-C2-N3-C4 163°; C2-N3-C4-O5 -10°; N3-C4-O6-C7 178°; C4-O6-C7-N8 180°; O6-C7-N8-H17 -61° | 0.55 |
| 3 | C1-C2-N3-C4 76°; C2-N3-C4-O5 -170°; N3-C4-O6-C7 177°; C4-O6-C7-N8 180°; O6-C7-N8-H17 60° | 1.37 |
| 4 | C1-C2-N3-C4 -172°; C2-N3-C4-O5 -169°; N3-C4-O6-C7 178°; C4-O6-C7-N8 -179°; O6-C7-N8-H17 -60° | 1.72 |
| 5 | C1-C2-N3-C4 80°; C2-N3-C4-O5 11°; N3-C4-O6-C7 -178°; C4-O6-C7-N8 -177°; O6-C7-N8-H17 121° | 3.42 |